Computed geometry (gas phase, Å, at the energy minimum)

23
C8H11NO3
H -0.265 -2.349 1.182
C 0.233 0.984 0.481
H -1.161 2.485 1.283
H -1.464 1.120 -0.834
O -0.214 -3.070 -2.542
C 0.789 3.225 1.449
N -0.095 -1.596 -0.738
O 0.330 -3.825 -0.523
C -0.403 0.863 -0.897
H -1.357 -0.168 1.351
C -0.352 -0.507 -1.529
H 1.847 3.069 1.283
O -0.567 -0.606 -2.736
C -0.265 -0.194 1.307
H 1.321 0.912 0.386
C -0.105 2.300 1.107
C 0.206 -1.497 0.702
H -0.419 -2.176 -2.920
H 0.106 -0.138 2.330
H 1.283 -1.611 0.835
H 0.489 4.159 1.901
H 0.038 1.547 -1.619
C 0.026 -2.927 -1.258

Structure: C=C[C@H]1CCN(C(=O)O)C(=O)C1

22
C9H10ClFO
C -1.312 1.521 0.652
F 4.161 -0.930 1.775
H -3.121 2.594 1.015
H 2.274 -0.326 2.022
C -0.692 0.517 -0.091
C -2.647 1.816 0.434
H -3.310 -0.434 -2.002
Cl 2.268 -2.649 1.813
C 1.291 -0.711 -0.545
C -1.411 -0.191 -1.049
H 0.809 -1.676 -0.377
H -4.420 1.347 -0.693
H 3.282 -1.494 -0.613
O 0.626 0.302 0.192
C -3.379 1.115 -0.524
C 2.847 -1.016 1.411
H 1.261 -0.483 -1.613
H -0.949 -0.973 -1.630
C -2.755 0.118 -1.257
H 3.187 0.234 -0.247
H -0.731 2.054 1.391
C 2.723 -0.736 -0.065

Structure: F[C@H](Cl)CCOc1ccccc1

30
C13H13NO2S
N -0.583 2.698 -3.159
H 0.567 1.361 -4.212
H 0.268 -0.517 -2.626
H -1.067 -1.441 -0.722
C -0.996 0.623 -1.305
H 2.064 1.477 0.409
H 4.090 -2.072 -1.054
C -0.127 -0.311 0.841
C 1.269 -0.521 0.362
H -2.158 -0.375 0.182
H -2.188 2.083 -0.261
C -1.567 1.879 -1.125
C -0.211 0.434 -2.438
C 2.221 0.438 0.162
H -0.589 -2.213 4.295
S 1.823 -2.064 -0.161
C 3.412 -0.078 -0.419
C -1.528 -2.045 3.772
C -0.040 1.490 -3.325
C -1.335 2.872 -2.069
O -0.394 -1.291 1.863
C -1.171 -0.452 -0.273
H -2.303 -1.759 4.473
H -0.206 0.683 1.281
H 4.281 0.517 -0.651
C 3.335 -1.421 -0.647
C -1.347 -0.957 2.758
O -1.953 0.083 2.726
H -1.796 -2.972 3.269
H -1.773 3.854 -1.946

Structure: CC(=O)O[C@H](Cc1ccncc1)c1cccs1

29
C8H14N3OPSSi
C 0.990 -0.401 -2.632
S -0.544 -1.852 1.569
C -0.611 -1.539 -0.230
H 1.954 -0.001 -2.946
Si 1.037 -0.857 -0.832
C 1.509 1.711 0.776
N 1.459 4.543 2.822
H -3.309 -1.800 0.907
H -3.160 1.301 -0.031
H 2.285 -2.962 -1.026
C 2.418 -2.039 -0.459
N 2.575 4.705 2.285
H -0.144 -0.627 1.933
C -2.217 0.797 0.180
C -3.442 -1.686 -0.169
C 1.339 0.694 0.134
O 2.778 3.618 1.396
H 0.220 0.340 -2.838
H 2.445 -2.290 0.600
H 3.378 -1.605 -0.741
C 1.670 2.896 1.529
H -3.462 -2.668 -0.638
N 0.827 3.403 2.382
H -1.408 1.494 -0.030
H 0.773 -1.283 -3.237
H -4.398 -1.199 -0.364
H -2.193 0.524 1.236
P -2.108 -0.672 -0.909
H -0.660 -2.545 -0.666

Structure: CP(C)[C@H](S)[Si](C)(C)C#Cc1nnno1

30
C10H19F
H -2.606 1.487 0.894
C 0.660 -0.622 0.928
C 1.392 -1.105 -1.959
C -1.000 -0.887 -2.616
H -2.489 -0.558 -0.468
H -0.843 1.045 2.542
H -1.940 -0.353 -2.487
H 2.207 -0.730 -1.343
H -0.634 -0.665 -3.618
C 0.045 -0.500 -1.571
C -1.712 -0.344 0.263
H 1.366 -2.192 -1.858
H 1.143 1.364 0.265
H 1.942 2.204 2.474
H 2.821 0.753 1.985
H -1.211 -1.957 -2.566
C -0.549 1.461 1.574
H -0.511 -2.029 -0.192
H 1.626 -1.059 0.674
C 1.842 1.138 2.271
C -1.632 1.141 0.548
F -2.119 -0.989 1.441
C -0.374 -0.943 -0.156
C 0.807 0.876 1.187
H 0.339 -1.098 1.859
H 1.547 0.646 3.200
H -1.425 1.658 -0.393
H 1.626 -0.871 -2.997
H 0.152 0.587 -1.587
H -0.469 2.542 1.704

Structure: CC(C)[C@H]1C[C@H](C)CC[C@@H]1F

30
C10H19F
H -0.654 1.167 2.052
H -2.069 -1.861 0.272
C -0.718 0.337 1.349
C -1.398 -1.804 -2.385
C -2.266 -0.897 -0.204
H -2.410 1.173 0.383
H 3.775 0.898 0.120
C 2.774 0.804 -0.301
H -0.706 -1.646 -3.212
C 0.143 -0.618 -0.797
H 1.603 2.586 1.515
H 2.544 1.738 -0.820
H -2.801 0.046 1.675
H -1.168 -2.772 -1.936
H 0.835 -0.463 -1.625
H -3.287 -0.932 -0.588
C 0.324 0.486 0.248
H 1.323 1.380 2.778
H 1.970 -0.432 1.251
H 2.952 1.683 2.197
C -1.278 -0.699 -1.347
H -1.508 0.260 -1.830
F -0.421 -0.819 2.088
H 0.114 1.452 -0.232
C 1.910 1.606 1.889
H 2.803 0.006 -1.040
C -2.134 0.213 0.829
H 0.402 -1.581 -0.342
H -2.408 -1.855 -2.792
C 1.756 0.543 0.805

Structure: CC(C)[C@H]1C[C@@H](C)CC[C@H]1F